Proton affinities of NCc1cccc(NCCc2ccccc2)c1 (computed, isolated molecules, 298.15 K, machine-learned potential, ±3 kJ/mol)

ion formed: atom, proton affinity (kJ/mol)
- [NH3+]Cc1cccc(NCCc2ccccc2)c1: N, 976
- NCc1cccc([NH2+]CCc2ccccc2)c1: N, 956